Isomers (computed, isolated molecules, 298.15 K)

C20H26O3S (±0.3 kcal/mol):

isomer: relative enthalpy (kcal/mol)
- CC(=O)c1ccccc1OC(=O)[C@@H]1CCC[C@@H]2SCCCC[C@@H]2C1: 0.0
- CC(=O)c1ccccc1OC(=O)[C@@H]1CCC[C@H]2SCCCC[C@@H]2C1: 0.5
- CC(=O)c1ccccc1OC(=O)[C@@H]1CCC[C@@H]2SCCCC[C@H]2C1: 1.8
- CC(=O)c1ccccc1OC(=O)[C@@H]1CCC[C@H]2SCCCC[C@H]2C1: 2.8

C19H32N2O (±0.3 kcal/mol):

- N#C[C@@H]1C[C@@H]2CCCCC[C@H]2[C@@H]1CCONC1CCCCC1: 0.0
- N#C[C@@H]1C[C@H]2CCCCC[C@@H]2[C@H]1CCONC1CCCCC1: 1.0
- N#C[C@@H]1C[C@@H]2CCCCC[C@@H]2[C@H]1CCONC1CCCCC1: 1.7
- N#C[C@@H]1C[C@@H]2CCCCC[C@@H]2[C@@H]1CCONC1CCCCC1: 2.9

C16H20N2O3S2 (±1 kcal/mol):

- OCCc1nc(CSc2ccccc2)oc1CO[C@@H]1CNSC1: 0.0
- C[C@@H](Sc1nnc(COc2ccco2)o1)[C@H]1SC[C@@H]2CCC[C@@H]21: 14.4
- C#Cc1sc(S(=O)(=O)[C@@H]2C[C@@H]3CCNCCC[C@H]32)nc1/C=C\O: 47.9